Proton affinities (calculated, isolated molecules, 298.15 K, ±0.02 eV)

CSC1(C(C)(C)CC(C)(C)C)CC1

| ion formed | atom | proton affinity (eV) |
| --- | --- | --- |
| C[SH+]C1(C(C)(C)CC(C)(C)C)CC1 | S | 9.001 |

CSC1(C(C)(C)OC(F)(F)F)CSCC(N)(B(O)O)C1

| ion formed | atom | proton affinity (eV) |
| --- | --- | --- |
| CSC1(C(C)(C)OC(F)(F)F)CSCC([NH3+])(B(O)O)C1 | N | 9.773 |
| CSC1(C(C)(C)OC(F)(F)F)C[SH+]CC(N)(B(O)O)C1 | S | 9.044 |

CSC1(C(C)C)NC1C

| ion formed | atom | proton affinity (eV) |
| --- | --- | --- |
| CSC1(C(C)C)[NH2+]C1C | N | 9.821 |
| C[SH+]C1(C(C)C)NC1C | S | 8.964 |